## Effects of one substituent, calculated (isolated molecules, 298.15 K, from a machine-learned potential, ±2 kJ/mol)

### Bond dissociation enthalpy

substituent: molecule, product, bond dissociation enthalpy (kJ/mol)
- dimethylamino: CSc1cccc2cc(N(C)C)[nH]c12, CSc1c[c]cc2cc(N(C)C)[nH]c12 + [H], 472
- amino: CSc1cccc2cc(N)[nH]c12, CSc1c[c]cc2cc(N)[nH]c12 + [H], 472
- methoxy: COc1cc2cccc(SC)c2[nH]1, COc1cc2c[c]cc(SC)c2[nH]1 + [H], 472
- acetamido: CSc1cccc2cc(NC(C)=O)[nH]c12, CSc1c[c]cc2cc(NC(C)=O)[nH]c12 + [H], 472
- hydroxy: CSc1cccc2cc(O)[nH]c12, CSc1c[c]cc2cc(O)[nH]c12 + [H], 472
- isopropyl: CSc1cccc2cc(C(C)C)[nH]c12, CSc1c[c]cc2cc(C(C)C)[nH]c12 + [H], 472
- benzyl: CSc1cccc2cc(Cc3ccccc3)[nH]c12, CSc1c[c]cc2cc(Cc3ccccc3)[nH]c12 + [H], 472
- aminomethyl: CSc1cccc2cc(CN)[nH]c12, CSc1c[c]cc2cc(CN)[nH]c12 + [H], 472
- cyclopropyl: CSc1cccc2cc(C3CC3)[nH]c12, CSc1c[c]cc2cc(C3CC3)[nH]c12 + [H], 472
- tert-butyl: CSc1cccc2cc(C(C)(C)C)[nH]c12, CSc1c[c]cc2cc(C(C)(C)C)[nH]c12 + [H], 472
- acetoxy: CSc1cccc2cc(OC(C)=O)[nH]c12, CSc1c[c]cc2cc(OC(C)=O)[nH]c12 + [H], 472
- ethyl: CCc1cc2cccc(SC)c2[nH]1, CCc1cc2c[c]cc(SC)c2[nH]1 + [H], 472
- methyl: CSc1cccc2cc(C)[nH]c12, CSc1c[c]cc2cc(C)[nH]c12 + [H], 472
- phenyl: CSc1cccc2cc(-c3ccccc3)[nH]c12, CSc1c[c]cc2cc(-c3ccccc3)[nH]c12 + [H], 472
- H: CSc1cccc2cc[nH]c12, CSc1c[c]cc2cc[nH]c12 + [H], 473
- hydroxymethyl: CSc1cccc2cc(CO)[nH]c12, CSc1c[c]cc2cc(CO)[nH]c12 + [H], 473
- fluoro: CSc1cccc2cc(F)[nH]c12, CSc1c[c]cc2cc(F)[nH]c12 + [H], 473
- methylthio: CSc1cc2cccc(SC)c2[nH]1, CSc1cc2c[c]cc(SC)c2[nH]1 + [H], 473
- vinyl: C=Cc1cc2cccc(SC)c2[nH]1, C=Cc1cc2c[c]cc(SC)c2[nH]1 + [H], 473
- bromo: CSc1cccc2cc(Br)[nH]c12, CSc1c[c]cc2cc(Br)[nH]c12 + [H], 473
- chloro: CSc1cccc2cc(Cl)[nH]c12, CSc1c[c]cc2cc(Cl)[nH]c12 + [H], 473
- mercapto: CSc1cccc2cc(S)[nH]c12, CSc1c[c]cc2cc(S)[nH]c12 + [H], 473
- carbamoyl: CSc1cccc2cc(C(N)=O)[nH]c12, CSc1c[c]cc2cc(C(N)=O)[nH]c12 + [H], 473
- ethynyl: C#Cc1cc2cccc(SC)c2[nH]1, C#Cc1cc2c[c]cc(SC)c2[nH]1 + [H], 473
- methoxycarbonyl: COC(=O)c1cc2cccc(SC)c2[nH]1, COC(=O)c1cc2c[c]cc(SC)c2[nH]1 + [H], 473
- acetyl: CSc1cccc2cc(C(C)=O)[nH]c12, CSc1c[c]cc2cc(C(C)=O)[nH]c12 + [H], 473
- carboxy: CSc1cccc2cc(C(=O)O)[nH]c12, CSc1c[c]cc2cc(C(=O)O)[nH]c12 + [H], 473
- formyl: CSc1cccc2cc(C=O)[nH]c12, CSc1c[c]cc2cc(C=O)[nH]c12 + [H], 474
- methylsulfonyl: CSc1cccc2cc(S(C)(=O)=O)[nH]c12, CSc1c[c]cc2cc(S(C)(=O)=O)[nH]c12 + [H], 474
- trifluoromethyl: CSc1cccc2cc(C(F)(F)F)[nH]c12, CSc1c[c]cc2cc(C(F)(F)F)[nH]c12 + [H], 474
- cyano: CSc1cccc2cc(C#N)[nH]c12, CSc1c[c]cc2cc(C#N)[nH]c12 + [H], 474
- nitro: CSc1cccc2cc([N+](=O)[O-])[nH]c12, CSc1c[c]cc2cc([N+](=O)[O-])[nH]c12 + [H], 474

- acetamido: CCc1cccc(NCNC(C)=O)c1, CCc1cc[c]c(NCNC(C)=O)c1 + [H], 468
- hydroxy: CCc1cccc(NCO)c1, CCc1cc[c]c(NCO)c1 + [H], 469
- amino: CCc1cccc(NCN)c1, CCc1cc[c]c(NCN)c1 + [H], 470
- methylsulfonyl: CCc1cccc(NCS(C)(=O)=O)c1, CCc1cc[c]c(NCS(C)(=O)=O)c1 + [H], 470
- trifluoromethyl: CCc1cccc(NCC(F)(F)F)c1, CCc1cc[c]c(NCC(F)(F)F)c1 + [H], 470
- benzyl: CCc1cccc(NCCc2ccccc2)c1, CCc1cc[c]c(NCCc2ccccc2)c1 + [H], 470
- hydroxymethyl: CCc1cccc(NCCO)c1, CCc1cc[c]c(NCCO)c1 + [H], 471
- methylthio: CCc1cccc(NCSC)c1, CCc1cc[c]c(NCSC)c1 + [H], 471
- mercapto: CCc1cccc(NCS)c1, CCc1cc[c]c(NCS)c1 + [H], 471
- tert-butyl: CCc1cccc(NCC(C)(C)C)c1, CCc1cc[c]c(NCC(C)(C)C)c1 + [H], 471
- isopropyl: CCc1cccc(NCC(C)C)c1, CCc1cc[c]c(NCC(C)C)c1 + [H], 471
- ethyl: CCCNc1cccc(CC)c1, CCCNc1[c]ccc(CC)c1 + [H], 472
- cyclopropyl: CCc1cccc(NCC2CC2)c1, CCc1cc[c]c(NCC2CC2)c1 + [H], 472
- aminomethyl: CCc1cccc(NCCN)c1, CCc1cc[c]c(NCCN)c1 + [H], 472
- acetyl: CCc1cccc(NCC(C)=O)c1, CCc1cc[c]c(NCC(C)=O)c1 + [H], 472
- acetoxy: CCc1cccc(NCOC(C)=O)c1, CCc1cc[c]c(NCOC(C)=O)c1 + [H], 472
- cyano: CCc1cccc(NCC#N)c1, CCc1cc[c]c(NCC#N)c1 + [H], 472
- methyl: CCNc1cccc(CC)c1, CCNc1[c]ccc(CC)c1 + [H], 472
- formyl: CCc1cccc(NCC=O)c1, CCc1cc[c]c(NCC=O)c1 + [H], 472
- vinyl: C=CCNc1cccc(CC)c1, C=CCNc1[c]ccc(CC)c1 + [H], 472
- ethynyl: C#CCNc1cccc(CC)c1, C#CCNc1[c]ccc(CC)c1 + [H], 472
- H: CCc1cccc(NC)c1, CCc1cc[c]c(NC)c1 + [H], 473
- carboxy: CCc1cccc(NCC(=O)O)c1, CCc1cc[c]c(NCC(=O)O)c1 + [H], 473
- methoxycarbonyl: CCc1cccc(NCC(=O)OC)c1, CCc1cc[c]c(NCC(=O)OC)c1 + [H], 473
- dimethylamino: CCc1cccc(NCN(C)C)c1, CCc1cc[c]c(NCN(C)C)c1 + [H], 473
- fluoro: CCc1cccc(NCF)c1, CCc1cc[c]c(NCF)c1 + [H], 474
- methoxy: CCc1cccc(NCOC)c1, CCc1cc[c]c(NCOC)c1 + [H], 474
- phenyl: CCc1cccc(NCc2ccccc2)c1, CCc1cc[c]c(NCc2ccccc2)c1 + [H], 474
- chloro: CCc1cccc(NCCl)c1, CCc1cc[c]c(NCCl)c1 + [H], 474
- carbamoyl: CCc1cccc(NCC(N)=O)c1, CCc1cc[c]c(NCC(N)=O)c1 + [H], 474
- bromo: CCc1cccc(NCBr)c1, CCc1cc[c]c(NCBr)c1 + [H], 474
- nitro: CCc1cccc(NC[N+](=O)[O-])c1, CCc1cc[c]c(NC[N+](=O)[O-])c1 + [H], 476

### Hydration of the carbonyl group with O

substituent: molecule, product, reaction enthalpy (kJ/mol)
- difluoromethyl: O=C(O)CC(=O)C(F)F, O=C(O)CC(O)(O)C(F)F, -59
- methoxycarbonyl: COC(=O)C(=O)CC(=O)O, COC(=O)C(O)(O)CC(=O)O, -50
- aminomethyl: NCC(=O)CC(=O)O, NCC(O)(O)CC(=O)O, -49
- cyano: N#CC(=O)CC(=O)O, N#CC(O)(O)CC(=O)O, -49
- carboxymethyl: O=C(O)CC(=O)CC(=O)O, O=C(O)CC(O)(O)CC(=O)O, -47
- carboxy: O=C(O)CC(=O)C(=O)O, O=C(O)CC(O)(O)C(=O)O, -45
- oxiranyl: O=C(O)CC(=O)C1CO1, O=C(O)CC(O)(O)C1CO1, -45
- allyl: C=CCC(=O)CC(=O)O, C=CCC(O)(O)CC(=O)O, -45
- hydroxymethyl: O=C(O)CC(=O)CO, O=C(O)CC(O)(O)CO, -44
- cyanomethyl: N#CCC(=O)CC(=O)O, N#CCC(O)(O)CC(=O)O, -43
- fluoromethyl: O=C(O)CC(=O)CF, O=C(O)CC(O)(O)CF, -43
- chloromethyl: O=C(O)CC(=O)CCl, O=C(O)CC(O)(O)CCl, -43
- carbamoyl: NC(=O)C(=O)CC(=O)O, NC(=O)C(O)(O)CC(=O)O, -42
- benzyl: O=C(O)CC(=O)Cc1ccccc1, O=C(O)CC(O)(O)Cc1ccccc1, -40
- propargyl: C#CCC(=O)CC(=O)O, C#CCC(O)(O)CC(=O)O, -40
- methoxymethyl: COCC(=O)CC(=O)O, COCC(O)(O)CC(=O)O, -39
- cyclobutyl: O=C(O)CC(=O)C1CCC1, O=C(O)CC(O)(O)C1CCC1, -39
- 2-hydroxyethyl: O=C(O)CC(=O)CCO, O=C(O)CC(O)(O)CCO, -39
- 4-pyridyl: O=C(O)CC(=O)c1ccncc1, O=C(O)CC(O)(O)c1ccncc1, -38
- 4-nitrophenyl: O=C(O)CC(=O)c1ccc([N+](=O)[O-])cc1, O=C(O)CC(O)(O)c1ccc([N+](=O)[O-])cc1, -38
- dihydroxyboryl: O=C(O)CC(=O)B(O)O, O=C(O)CC(O)(O)B(O)O, -38
- 4-cyanophenyl: N#Cc1ccc(C(=O)CC(=O)O)cc1, N#Cc1ccc(C(O)(O)CC(=O)O)cc1, -37
- 4-(trifluoromethyl)phenyl: O=C(O)CC(=O)c1ccc(C(F)(F)F)cc1, O=C(O)CC(O)(O)c1ccc(C(F)(F)F)cc1, -36
- ethyl: CCC(=O)CC(=O)O, CCC(O)(O)CC(=O)O, -36
- trimethylsilyl: C[Si](C)(C)C(=O)CC(=O)O, C[Si](C)(C)C(O)(O)CC(=O)O, -35
- ethynyl: C#CC(=O)CC(=O)O, C#CC(O)(O)CC(=O)O, -35
- isopropyl: CC(C)C(=O)CC(=O)O, CC(C)C(O)(O)CC(=O)O, -34
- 4-chlorophenyl: O=C(O)CC(=O)c1ccc(Cl)cc1, O=C(O)CC(O)(O)c1ccc(Cl)cc1, -32
- vinyl: C=CC(=O)CC(=O)O, C=CC(O)(O)CC(=O)O, -30
- 4-fluorophenyl: O=C(O)CC(=O)c1ccc(F)cc1, O=C(O)CC(O)(O)c1ccc(F)cc1, -30
- phenyl: O=C(O)CC(=O)c1ccccc1, O=C(O)CC(O)(O)c1ccccc1, -29
- dimethylphosphino: CP(C)C(=O)CC(=O)O, CP(C)C(O)(O)CC(=O)O, -28
- propynyl: CC#CC(=O)CC(=O)O, CC#CC(O)(O)CC(=O)O, -27
- cyclopropyl: O=C(O)CC(=O)C1CC1, O=C(O)CC(O)(O)C1CC1, -27
- 4-methylphenyl: Cc1ccc(C(=O)CC(=O)O)cc1, Cc1ccc(C(O)(O)CC(=O)O)cc1, -26
- isopropenyl: C=C(C)C(=O)CC(=O)O, C=C(C)C(O)(O)CC(=O)O, -25
- 4-methoxyphenyl: COc1ccc(C(=O)CC(=O)O)cc1, COc1ccc(C(O)(O)CC(=O)O)cc1, -23
- 2-furyl: O=C(O)CC(=O)c1ccco1, O=C(O)CC(O)(O)c1ccco1, -22
- 2-thienyl: O=C(O)CC(=O)c1cccs1, O=C(O)CC(O)(O)c1cccs1, -21
- 4-aminophenyl: Nc1ccc(C(=O)CC(=O)O)cc1, Nc1ccc(C(O)(O)CC(=O)O)cc1, -18